Computed tautomers (gas phase, 298.15 K, ±3 kJ/mol):

| tautomer A | tautomer B | ΔH (A to B) (kJ/mol) | ΔG (A to B) (kJ/mol) | B at equilibrium (%) |
| --- | --- | --- | --- | --- |
| C=CCC(N=O)c1ccc(F)cc1 | C=CCC(=NO)c1ccc(F)cc1 | -77.7 | -74.7 | >99 |
| C=C(O)N=C1C=CCc2ccc(C(=O)O)cc21 | CC(=O)Nc1cccc2ccc(C(=O)O)cc12 | -161.1 | -163.5 | >99 |
| CC(=O)N=C1C=CC=C2C=CC(C(=O)O)C=C21 | CC(=O)Nc1cccc2ccc(C(=O)O)cc12 | -200.1 | -198.0 | >99 |
| C=C(O)N=C1C=CC=C2C=CC(C(=O)O)C=C21 | CC(=O)Nc1cccc2ccc(C(=O)O)cc12 | -268.8 | -270.4 | >99 |
| C=C(O)Nc1cccc2ccc(C(=O)O)cc12 | CC(=O)Nc1cccc2ccc(C(=O)O)cc12 | -99.7 | -102.9 | >99 |
| C=C(O)COc1cccc(C(=N)O)c1 | CC(=O)COc1cccc(C(N)=O)c1 | -97.2 | -99.8 | >99 |
| CC(O)=COc1cccc(C(N)=O)c1 | CC(=O)COc1cccc(C(N)=O)c1 | -30.6 | -31.4 | >99 |
| CC(O)=COc1cccc(C(=N)O)c1 | CC(=O)COc1cccc(C(N)=O)c1 | -79.5 | -81.5 | >99 |
| C=C(O)COc1cccc(C(N)=O)c1 | CC(=O)COc1cccc(C(N)=O)c1 | -46.5 | -48.9 | >99 |
| N=c1[nH]c(Cc2ccccc2)cs1 | Nc1nc(Cc2ccccc2)cs1 | -32.9 | -32.7 | >99 |
| CC(O)=c1c(=O)cn[nH]c1=CC=C1C=CC(=Nc2ncsn2)C=C1 | CC(=O)c1c(O)cnnc1C=Cc1ccc(Nc2ncsn2)cc1 | -112.6 | -113.3 | >99 |
| CC(=O)C1C(=O)C=NN=C1C=Cc1ccc(Nc2ncsn2)cc1 | CC(=O)c1c(O)cnnc1C=Cc1ccc(Nc2ncsn2)cc1 | -85.7 | -79.9 | >99 |
| C=C(O)c1c(O)cnnc1C=Cc1ccc(N=c2ncs[nH]2)cc1 | CC(=O)c1c(O)cnnc1C=Cc1ccc(Nc2ncsn2)cc1 | -145.3 | -143.9 | >99 |
| OC(=Cc1cccs1)SCC1CO1 | O=C(Cc1cccs1)SCC1CO1 | -41.0 | -45.1 | >99 |